## Conformers (calculated, gas phase, atoms numbered as in the SMILES, hydrogens last, from a machine-learned potential, ±0.1 kcal/mol)

### CC(C)(C)/C=C/C=C/C=C\CN

| conformer | shape | energy above the lowest (kcal/mol) |
| --- | --- | --- |
| 1 | C1-C2-C5-C6 122°; C5-C6-C7-C8 -180°; C7-C8-C9-C10 -179°; C9-C10-C11-N12 -124°; C10-C11-N12-H30 -177° | 0.00 |
| 2 | C1-C2-C5-C6 119°; C5-C6-C7-C8 179°; C7-C8-C9-C10 178°; C9-C10-C11-N12 67°; C10-C11-N12-H30 169° | 1.21 |
| 3 | C1-C2-C5-C6 121°; C5-C6-C7-C8 -180°; C7-C8-C9-C10 179°; C9-C10-C11-N12 127°; C10-C11-N12-H30 175° | 1.40 |
| 4 | C1-C2-C5-C6 120°; C5-C6-C7-C8 178°; C7-C8-C9-C10 -36°; C9-C10-C11-N12 -145°; C10-C11-N12-H30 -178° | 2.71 |
| 5 | C1-C2-C5-C6 121°; C5-C6-C7-C8 180°; C7-C8-C9-C10 180°; C9-C10-C11-N12 -1°; C10-C11-N12-H30 60° | 2.92 |

### CC(C)(C)/C=C/C=C/C=C\F

| conformer | shape | energy above the lowest (kcal/mol) |
| --- | --- | --- |
| 1 | C1-C2-C5-C6 0°; C5-C6-C7-C8 180°; C7-C8-C9-C10 180° | 0.00 |
| 2 | C1-C2-C5-C6 120°; C5-C6-C7-C8 180°; C7-C8-C9-C10 -1° | 2.49 |
| 3 | C1-C2-C5-C6 0°; C5-C6-C7-C8 30°; C7-C8-C9-C10 -180° | 3.15 |
| 4 | C1-C2-C5-C6 -1°; C5-C6-C7-C8 32°; C7-C8-C9-C10 2° | 5.85 |

### CC(C)(C)/C=C/C=C\C=C\F

| conformer | shape | energy above the lowest (kcal/mol) |
| --- | --- | --- |
| 1 | C1-C2-C5-C6 121°; C5-C6-C7-C8 180°; C7-C8-C9-C10 180° | 0.00 |
| 2 | C1-C2-C5-C6 118°; C5-C6-C7-C8 -176°; C7-C8-C9-C10 44° | 2.91 |